# Bond strengths, calculated (gas phase, 298.15 K, machine-learned potential, ±2 kJ/mol)

## C=CC(CC)OCC=COc1ccccc1

bond: radicals formed | bond dissociation enthalpy (kJ/mol)
- C-C: vinyl radical, [CH]=C + CC[CH]OCC=COc1ccccc1 | 409
- C-C: C=C[CH]OCC=COc1ccccc1 + ethyl radical, [CH2]C | 301
- C-C: [CH2]C(C=C)OCC=COc1ccccc1 + methyl radical, [CH3] | 380
- C-O: C=C[CH]CC + [O]CC=COc1ccccc1 | 309
- C-O: C=CC([O])CC + [CH2]C=COc1ccccc1 | 296
- C-C: [CH2]OC(C=C)CC + [CH]=COc1ccccc1 | 421
- C-O: [CH]=CCOC(C=C)CC + phenoxy radical, [O]c1ccccc1 | 338
- C-O: C=CC(CC)OCC=C[O] + phenyl radical, [c]1ccccc1 | 327
- C-H: [CH]=CC(CC)OCC=COc1ccccc1 + hydrogen atom, [H] | 465
- C-H: C=[C]C(CC)OCC=COc1ccccc1 + hydrogen atom, [H] | 457
- C-H: C=C[C](CC)OCC=COc1ccccc1 + hydrogen atom, [H] | 344
- C-H: C=CC([CH]C)OCC=COc1ccccc1 + hydrogen atom, [H] | 417
- C-H: [CH2]CC(C=C)OCC=COc1ccccc1 + hydrogen atom, [H] | 424
- C-H: C=CC(CC)O[CH]C=COc1ccccc1 + hydrogen atom, [H] | 339
- C-H: C=CC(CC)OC[C]=COc1ccccc1 + hydrogen atom, [H] | 470
- C-H: C=CC(CC)OCC=[C]Oc1ccccc1 + hydrogen atom, [H] | 453
- C-H: C=CC(CC)OCC=COc1[c]cccc1 + hydrogen atom, [H] | 471
- C-H: C=CC(CC)OCC=COc1c[c]ccc1 + hydrogen atom, [H] | 471
- C-H: C=CC(CC)OCC=COc1cc[c]cc1 + hydrogen atom, [H] | 475

## FC(F)(F)c1cnc2sncc2c1

- C-F: fluorine atom, [F] + F[C](F)c1cnc2sncc2c1 | 500
- C-C: F[C](F)F + [c]1cnc2sncc2c1 | 461
- C-H: FC(F)(F)c1[c]nc2sncc2c1 + hydrogen atom, [H] | 455
- C-H: FC(F)(F)c1cnc2sn[c]c2c1 + hydrogen atom, [H] | 459
- C-H: FC(F)(F)c1[c]c2cnsc2nc1 + hydrogen atom, [H] | 477

## O=C(O)CCSSC[SiH3]

- C-O: O=[C]CCSSC[SiH3] + hydroxyl radical, [OH] | 458
- C-C: O=[C]O + [CH2]CSSC[SiH3] | 385
- C-C: [CH2]C(=O)O + [CH2]SSC[SiH3] | 338
- C-S: [CH2]CC(=O)O + [SiH3]CS[S] | 247
- S-S: O=C(O)CC[S] + [SiH3]C[S] | 268
- C-S: O=C(O)CCS[S] + [CH2][SiH3] | 237
- C-Si: [CH2]SSCCC(=O)O + [SiH3] | 338
- O-H: [O]C(=O)CCSSC[SiH3] + hydrogen atom, [H] | 461
- C-H: O=C(O)[CH]CSSC[SiH3] + hydrogen atom, [H] | 393
- C-H: O=C(O)C[CH]SSC[SiH3] + hydrogen atom, [H] | 395
- C-H: O=C(O)CCSS[CH][SiH3] + hydrogen atom, [H] | 380
- Si-H: O=C(O)CCSSC[SiH2] + hydrogen atom, [H] | 384

## C#CCCC(C)S(C)(=O)=O

- C-C: [C]#C + [CH2]CC(C)S(C)(=O)=O | 525
- C-C: C#C[CH2] + [CH2]C(C)S(C)(=O)=O | 325
- C-C: C#CC[CH2] + C[CH]S(C)(=O)=O | 379
- C-C: C#CCC[CH]S(C)(=O)=O + methyl radical, [CH3] | 376
- C-S: C#CCC[CH]C + C[S](=O)=O | 298
- C-S: C#CCCC(C)[S](=O)=O + methyl radical, [CH3] | 295
- C-H: [C]#CCCC(C)S(C)(=O)=O + hydrogen atom, [H] | 558
- C-H: C#C[CH]CC(C)S(C)(=O)=O + hydrogen atom, [H] | 372
- C-H: C#CC[CH]C(C)S(C)(=O)=O + hydrogen atom, [H] | 411
- C-H: C#CCC[C](C)S(C)(=O)=O + hydrogen atom, [H] | 405
- C-H: C#CCCC([CH2])S(C)(=O)=O + hydrogen atom, [H] | 421
- C-H: C#CCCC(C)S([CH2])(=O)=O + hydrogen atom, [H] | 436

## O=C1NC(c2ccc(Cl)cc2)C1CO

- C-C: O=C1N[CH]C1CO + Clc1cc[c]cc1 | 435
- C-Cl: O=C1NC(c2cc[c]cc2)C1CO + chlorine atom, [Cl] | 406
- C-C: O=C1[CH]C(c2ccc(Cl)cc2)N1 + [CH2]O | 376
- C-O: [CH2]C1C(=O)NC1c1ccc(Cl)cc1 + hydroxyl radical, [OH] | 398
- N-H: O=C1[N]C(c2ccc(Cl)cc2)C1CO + hydrogen atom, [H] | 455
- C-H: O=C1N[C](c2ccc(Cl)cc2)C1CO + hydrogen atom, [H] | 367
- C-H: O=C1NC(c2[c]cc(Cl)cc2)C1CO + hydrogen atom, [H] | 473
- C-H: O=C1NC(c2c[c]c(Cl)cc2)C1CO + hydrogen atom, [H] | 479
- C-H: O=C1NC(c2ccc(Cl)cc2)[C]1CO + hydrogen atom, [H] | 420
- C-H: O=C1NC(c2ccc(Cl)cc2)C1[CH]O + hydrogen atom, [H] | 398
- O-H: [O]CC1C(=O)NC1c1ccc(Cl)cc1 + hydrogen atom, [H] | 447

## C=CC1CCC(N)CC1

- C-C: vinyl radical, [CH]=C + NC1CC[CH]CC1 | 418
- C-N: C=CC1CC[CH]CC1 + amino radical, [NH2] | 363
- C-H: [CH]=CC1CCC(N)CC1 + hydrogen atom, [H] | 465
- C-H: C=[C]C1CCC(N)CC1 + hydrogen atom, [H] | 451
- C-H: C=C[C]1CCC(N)CC1 + hydrogen atom, [H] | 351
- C-H: C=CC1[CH]CC(N)CC1 + hydrogen atom, [H] | 416
- C-H: C=CC1C[CH]C(N)CC1 + hydrogen atom, [H] | 418
- C-H: C=CC1CC[C](N)CC1 + hydrogen atom, [H] | 381
- N-H: C=CC1CCC([NH])CC1 + hydrogen atom, [H] | 421